**Computed conformers of CC(C)COC(=O)CCN (gas phase, atoms numbered as in the SMILES, hydrogens last, ±0.1 kcal/mol)**

conformer	shape	energy above the lowest (kcal/mol)
1	C1-C2-C4-O5 -175°; C2-C4-O5-C6 180°; C4-O5-C6-O7 0°; O5-C6-C8-C9 -178°; C6-C8-C9-N10 66°	0.00
2	C1-C2-C4-O5 63°; C2-C4-O5-C6 -180°; C4-O5-C6-O7 0°; O5-C6-C8-C9 -178°; C6-C8-C9-N10 66°	0.28
3	C1-C2-C4-O5 -61°; C2-C4-O5-C6 -103°; C4-O5-C6-O7 -2°; O5-C6-C8-C9 -168°; C6-C8-C9-N10 63°	0.52
4	C1-C2-C4-O5 176°; C2-C4-O5-C6 179°; C4-O5-C6-O7 0°; O5-C6-C8-C9 176°; C6-C8-C9-N10 -64°	0.68